Geometry (calculated, gas phase, Å, at the energy minimum):

21
C8H6F3NO3
C 0.9975 -1.4657 -1.4758
H -0.8258 -3.0123 0.7096
H 1.5892 -1.7190 -2.3435
F 2.7286 1.2994 -1.3606
C 0.8744 -0.1378 -1.0828
H -1.6049 -1.6061 2.3979
H -2.6847 0.6212 1.0934
N 0.4118 -2.4799 -0.8392
C -0.3476 -2.1782 0.2104
H 0.7801 3.0819 1.0827
F 0.8059 2.0184 -2.0224
O -1.2203 2.0284 0.7355
H -1.0474 0.0573 2.5589
C -0.5611 -0.8866 0.6908
C 1.5664 0.9235 -1.8975
C 0.0848 0.1590 0.0309
C -1.4834 -0.6656 1.8641
O -2.7744 -0.2668 1.4570
C -0.1309 1.5509 0.5358
O 1.0121 2.1911 0.7865
F 1.8300 0.4869 -3.1317

Structure: O=C(O)c1c(CO)cncc1C(F)(F)F

26
C12H9BrN2O2
N 0.9783 -0.3667 1.4360
C -0.4949 0.2580 -0.9465
C -0.0951 0.3767 1.4375
H 3.0383 -1.8893 1.0780
H -2.5161 2.2153 2.7609
H -2.9499 1.3350 0.1886
H -0.1271 -0.4531 -3.1812
C 2.8914 -2.1780 -1.0490
O -0.9189 0.1179 -3.3298
C 2.1489 -1.8682 -2.2035
C 1.3579 -0.8571 0.2204
C -1.2814 0.6573 -2.1724
C -2.0319 1.5788 0.7133
C -0.6705 1.0256 2.6634
H -0.5973 0.3828 3.5371
Br 4.4074 -3.2769 -1.2148
H 2.4469 -2.2633 -3.1652
H -0.1025 1.9356 2.8732
H -1.8064 2.6198 0.4691
C 2.5022 -1.6786 0.1643
C -2.1054 1.3570 2.2355
O -2.1963 1.4372 -2.0942
N 1.0827 -1.1013 -2.1681
C -0.8773 0.7151 0.2893
H -2.7492 0.5012 2.4409
C 0.6658 -0.5809 -0.9826

Structure: O=C(O)c1c2c(nc3cc(Br)cnc13)CCC2

24
C9H9NO4S
H -4.3225 -1.5218 -1.9517
H 2.0712 -1.9204 -0.0214
S -1.7481 0.7136 -1.4861
C -3.0068 -1.2613 -0.2195
H -1.8693 0.2344 0.9015
H 4.6445 3.1806 1.3821
C 0.7224 -0.3504 0.2896
C 2.3116 1.1628 0.7550
H -2.7934 -2.2753 0.1121
O 4.3133 2.3064 1.1431
C -0.4742 -1.1324 0.0075
O 2.3950 3.4539 1.3473
H 3.9676 -0.3116 0.4879
H -3.8516 -0.8607 0.3360
H -2.5841 -1.8001 -2.2737
C 2.9244 -0.0523 0.4919
H 0.1614 1.7295 0.7683
C -3.3099 -1.2106 -1.7089
O -0.3994 -2.3236 -0.2402
C 2.9660 2.4200 1.1084
C -1.7830 -0.3717 0.0012
O -3.2069 0.1668 -2.0733
N 1.9562 -0.9496 0.2158
C 0.9155 0.9737 0.6271

Structure: O=C(O)c1c[nH]c(C(=O)[C@@H]2CCOS2)c1